One bond to hydrogen stretched or pressed, calculated positions (Å) and forces (kcal/mol/Å, ±0.2). Atoms in the order of the SMILES, hydrogens last

| molecule | bond | relaxed length (Å) | length (Å) | force on H, away from its neighbour (kcal/mol/Å) | energy above the relaxed shape (kcal/mol) |
| --- | --- | --- | --- | --- | --- |
| C#C[C@H]1C=C[C@@H](OC)C=C1 | C9–H19 | 1.083 | 1.407 | -108.1 | 23.7 |

C#C[C@H]1C=C[C@@H](OC)C=C1

atom x y z Fx Fy Fz
C1 -0.970 -1.333 3.057 -0.4 0.5 -2.5
C2 -1.196 -1.056 1.905 0.6 -0.6 2.1
C3 -1.458 -0.712 0.501 -0.1 2.3 -0.3
C4 -1.383 0.778 0.299 -0.3 -0.2 0.5
C5 -0.614 1.354 -0.622 -0.8 -2.5 1.4
C6 0.278 0.598 -1.559 7.4 -2.7 -6.6
O7 1.616 1.095 -1.520 -1.0 0.9 0.3
C8 2.248 0.937 -0.262 -0.1 0.0 -0.3
C9 0.236 -0.882 -1.327 54.2 -51.2 -53.0
C10 -0.528 -1.470 -0.410 5.0 -7.3 -4.8
H11 -0.770 -1.578 4.069 0.1 -0.1 0.6
H12 -2.483 -1.034 0.284 0.2 -0.2 -0.3
H13 -2.001 1.379 0.952 -0.1 0.2 0.1
H14 -0.601 2.431 -0.721 0.4 0.4 -0.5
H15 -0.029 0.804 -2.588 -0.1 0.0 0.4
H16 3.245 1.354 -0.368 -0.2 -0.1 0.0
H17 2.323 -0.114 0.022 0.0 -0.3 -0.1
H18 1.714 1.473 0.526 0.1 0.1 0.2
H19 1.081 -1.658 -2.142 -64.6 59.9 62.6
H20 -0.511 -2.545 -0.286 -0.3 0.7 0.2